# Geometry (computed, gas phase, Å, at the energy minimum)

## Cc1cc(O)c(S(C)(=O)=O)o1, C6H8O4S

Rotational constants (GHz): 1.681, 0.765, 0.597

19
Cc1cc(O)c(S(C)(=O)=O)o1
C 0.301 -0.743 -3.037
C 0.608 -0.458 -1.617
C 1.760 -0.136 -0.970
C 1.416 0.009 0.407
O 2.275 0.319 1.381
C 0.073 -0.238 0.489
S -0.924 -0.228 1.884
C -1.969 1.180 1.698
O 0.009 0.045 2.953
O -1.766 -1.379 1.935
O -0.435 -0.527 -0.752
H -0.108 -1.747 -3.145
H -0.432 -0.037 -3.422
H 1.207 -0.667 -3.631
H 2.737 -0.023 -1.404
H 1.774 0.306 2.214
H -2.566 1.044 0.801
H -1.354 2.072 1.636
H -2.608 1.206 2.578

## Cc1oc(Br)cc1N(C)C, C7H10BrNO

Rotational constants (GHz): 1.942, 0.462, 0.395

20
Cc1oc(Br)cc1N(C)C
C 1.781 1.663 -0.646
C 0.508 0.974 -0.950
O -0.215 1.424 -2.027
C -1.314 0.643 -2.105
Br -2.477 0.995 -3.506
C -1.349 -0.284 -1.121
C -0.144 -0.062 -0.359
N 0.299 -0.738 0.799
C -0.161 -2.114 0.862
C -0.026 -0.021 2.026
H 2.409 1.723 -1.534
H 2.306 1.093 0.118
H 1.616 2.676 -0.278
H -2.112 -1.026 -0.974
H 0.102 -2.631 -0.058
H 0.330 -2.614 1.695
H -1.247 -2.193 1.013
H -1.109 0.029 2.204
H 0.441 -0.530 2.868
H 0.363 0.993 1.974

## Cc1oc(C(=O)O)cc1N(C)C, C8H11NO3

Rotational constants (GHz): 1.732, 0.582, 0.459

23
Cc1oc(C(=O)O)cc1N(C)C
C -1.530 0.267 2.035
C -0.526 -0.244 1.077
O 0.292 -1.244 1.492
C 1.096 -1.561 0.443
C 2.074 -2.632 0.581
O 2.817 -2.975 -0.306
O 2.064 -3.202 1.801
C 0.822 -0.769 -0.630
C -0.236 0.096 -0.218
N -0.889 1.107 -0.952
C -0.708 0.978 -2.387
C -0.546 2.450 -0.501
H -1.087 0.944 2.766
H -1.991 -0.558 2.575
H -2.300 0.805 1.485
H 2.745 -3.886 1.771
H 1.317 -0.826 -1.583
H -1.001 -0.020 -2.706
H -1.346 1.703 -2.888
H 0.329 1.160 -2.701
H 0.504 2.699 -0.707
H -1.182 3.169 -1.015
H -0.719 2.540 0.569

## Cc1oc(N)cc1N, C5H8N2O

Rotational constants (GHz): 3.561, 1.778, 1.199

16
Cc1oc(N)cc1N
C -1.616 1.587 0.124
C -0.547 0.568 0.029
O 0.365 0.717 -1.009
C 1.232 -0.310 -0.921
N 2.278 -0.274 -1.833
C 0.927 -1.131 0.114
C -0.236 -0.547 0.732
N -0.934 -1.123 1.807
H -2.293 1.552 -0.731
H -1.200 2.593 0.184
H -2.208 1.416 1.022
H 1.985 0.075 -2.732
H 2.729 -1.169 -1.930
H 1.437 -2.033 0.401
H -0.308 -1.430 2.537
H -1.611 -0.490 2.206